**Calculated conformers (isolated molecules, atoms numbered as in the SMILES, hydrogens last, ±0.1 kcal/mol)**

**CC#C[C@H](N)C(=O)NCC1CC1**

conformer: shape, ΔE (kcal/mol)
1: C3-C4-N5-H17 -166°; C3-C4-C6-O7 159°; C4-C6-N8-C9 -177°; C6-N8-C9-C10 144°; N8-C9-C10-C11 150°, 0.00
2: C3-C4-N5-H17 40°; C3-C4-C6-O7 -82°; C4-C6-N8-C9 -179°; C6-N8-C9-C10 -95°; N8-C9-C10-C11 149°, 0.20
3: C3-C4-N5-H17 75°; C3-C4-C6-O7 -38°; C4-C6-N8-C9 179°; C6-N8-C9-C10 96°; N8-C9-C10-C11 -78°; hydrogen bond N8-H···N5 2.13 Å, 0.27
4: C3-C4-N5-H17 157°; C3-C4-C6-O7 -80°; C4-C6-N8-C9 -174°; C6-N8-C9-C10 96°; N8-C9-C10-C11 -38°, 0.33
5: C3-C4-N5-H17 76°; C3-C4-C6-O7 -45°; C4-C6-N8-C9 172°; C6-N8-C9-C10 -87°; N8-C9-C10-C11 -82°, 0.52

**NNc1cc[nH]c1OC(=O)[C@H]1SCC[C@H]2C[C@H]3CCCC[C@H]3C[C@@H]21**

1: H25-N1-N2-C3 -86°; N1-N2-C3-C4 -117°; N6-C7-O8-C9 -40°; C7-O8-C9-O10 7°; O8-C9-C11-S12 -90°; hydrogen bond N6-H···O10 2.22 Å, 0.00
2: H25-N1-N2-C3 -26°; N1-N2-C3-C4 -53°; N6-C7-O8-C9 5°; C7-O8-C9-O10 2°; O8-C9-C11-S12 91°; hydrogen bond N6-H···O10 2.06 Å, 0.43
3: H25-N1-N2-C3 -29°; N1-N2-C3-C4 128°; N6-C7-O8-C9 -35°; C7-O8-C9-O10 3°; O8-C9-C11-S12 -84°; hydrogen bond N6-H···O10 2.18 Å, 4.09
4: H25-N1-N2-C3 -28°; N1-N2-C3-C4 -47°; N6-C7-O8-C9 16°; C7-O8-C9-O10 -4°; O8-C9-C11-S12 -65°; hydrogen bond N6-H···O10 2.10 Å, 5.33
5: H25-N1-N2-C3 -91°; N1-N2-C3-C4 66°; N6-C7-O8-C9 -25°; C7-O8-C9-O10 5°; O8-C9-C11-S12 -75°; hydrogen bond N6-H···O10 2.12 Å, 5.45

**NNc1cc[nH]c1OC(=O)[C@H]1SCC[C@H]2C[C@H]3CCCC[C@@H]3C[C@@H]21**

1: H25-N1-N2-C3 -38°; N1-N2-C3-C4 69°; N6-C7-O8-C9 -128°; C7-O8-C9-O10 15°; O8-C9-C11-S12 79°; hydrogen bond N1-H···O10 2.24 Å, 0.00
2: H25-N1-N2-C3 -90°; N1-N2-C3-C4 46°; N6-C7-O8-C9 -19°; C7-O8-C9-O10 0°; O8-C9-C11-S12 -75°; hydrogen bond N6-H···O10 2.09 Å, 1.13
3: H25-N1-N2-C3 86°; N1-N2-C3-C4 143°; N6-C7-O8-C9 85°; C7-O8-C9-O10 -9°; O8-C9-C11-S12 -72°, 1.14
4: H25-N1-N2-C3 77°; N1-N2-C3-C4 74°; N6-C7-O8-C9 -117°; C7-O8-C9-O10 6°; O8-C9-C11-S12 -60°, 1.52
5: H25-N1-N2-C3 90°; N1-N2-C3-C4 132°; N6-C7-O8-C9 -84°; C7-O8-C9-O10 5°; O8-C9-C11-S12 96°, 3.32

**NNc1cc[nH]c1OC(=O)[C@H]1SCC[C@H]2C[C@@H]3CCCC[C@H]3C[C@H]21**

1: H25-N1-N2-C3 -29°; N1-N2-C3-C4 139°; N6-C7-O8-C9 -31°; C7-O8-C9-O10 7°; O8-C9-C11-S12 44°; hydrogen bond N6-H···O10 2.13 Å, 0.00
2: H25-N1-N2-C3 88°; N1-N2-C3-C4 -52°; N6-C7-O8-C9 5°; C7-O8-C9-O10 -1°; O8-C9-C11-S12 -19°; hydrogen bond N6-H···O10 2.08 Å, 0.10
3: H25-N1-N2-C3 29°; N1-N2-C3-C4 -121°; N6-C7-O8-C9 -101°; C7-O8-C9-O10 14°; O8-C9-C11-S12 34°, 1.29
4: H25-N1-N2-C3 -83°; N1-N2-C3-C4 -47°; N6-C7-O8-C9 43°; C7-O8-C9-O10 -9°; O8-C9-C11-S12 -180°; hydrogen bond N6-H···O10 2.24 Å, 1.53
5: H25-N1-N2-C3 -81°; N1-N2-C3-C4 153°; N6-C7-O8-C9 -103°; C7-O8-C9-O10 12°; O8-C9-C11-S12 -178°, 3.19

**Nc1ccc(-c2nccc(C3CCC3)n2)cc1**

1: H18-N1-C2-C3 -26°; C4-C5-C6-N7 0°; C9-C10-C11-C12 128°, 0.00
2: H18-N1-C2-C3 26°; C4-C5-C6-N7 179°; C9-C10-C11-C12 -130°, 0.99
3: H18-N1-C2-C3 -157°; C4-C5-C6-N7 180°; C9-C10-C11-C12 151°, 1.09
4: H18-N1-C2-C3 157°; C4-C5-C6-N7 -1°; C9-C10-C11-C12 -176°, 1.15
5: H18-N1-C2-C3 -26°; C4-C5-C6-N7 0°; C9-C10-C11-C12 -53°, 1.22

**C=CCS/C=C/c1ccc(Cl)cc1**

1: C1-C2-C3-S4 -116°; C2-C3-S4-C5 64°; C3-S4-C5-C6 151°; C5-C6-C7-C8 166°, 0.00
2: C1-C2-C3-S4 -116°; C2-C3-S4-C5 65°; C3-S4-C5-C6 -157°; C5-C6-C7-C8 -165°, 0.45
3: C1-C2-C3-S4 -119°; C2-C3-S4-C5 -72°; C3-S4-C5-C6 144°; C5-C6-C7-C8 -15°, 1.34
4: C1-C2-C3-S4 -120°; C2-C3-S4-C5 -74°; C3-S4-C5-C6 148°; C5-C6-C7-C8 -13°, 1.36
5: C1-C2-C3-S4 6°; C2-C3-S4-C5 70°; C3-S4-C5-C6 159°; C5-C6-C7-C8 166°, 1.44